Calculated isomers (gas phase, 298.15 K)

C19H24N2OSi (±1 kcal/mol)

isomer: enthalpy above the lowest of these (kcal/mol)
- C[Si](C)(C)c1cc2c(COC3CCCC3)cccc2c(C#N)n1: 0.0
- CCOc1ncncc1/C=C/C(=C\c1ccccc1)[Si](C)(C)C: 10.2
- C#CO[C@@](CC)(c1ccc(/C=C(\C#N)C=C)cn1)[Si](C)(C)CC: 77.1

C11H15P (±0.2 kcal/mol)

- CP(C)/C=C/Cc1ccccc1: 0.0
- CP(C)/C=C\Cc1ccccc1: 1.0